Bond dissociation enthalpy by substituent, calculated (isolated molecules, 298.15 K, machine-learned potential, ±2 kJ/mol)

substituent,molecule,product,bond dissociation enthalpy (kJ/mol)
dimethylamino,CN(C)c1ccc(C#N)nc1,CN(C)c1c[c]c(C#N)nc1 + [H],476
methoxy,COc1ccc(C#N)nc1,COc1c[c]c(C#N)nc1 + [H],477
tert-butyl,CC(C)(C)c1ccc(C#N)nc1,CC(C)(C)c1c[c]c(C#N)nc1 + [H],477
methylthio,CSc1ccc(C#N)nc1,CSc1c[c]c(C#N)nc1 + [H],478
methyl,Cc1ccc(C#N)nc1,Cc1c[c]c(C#N)nc1 + [H],478
benzyl,N#Cc1ccc(Cc2ccccc2)cn1,N#Cc1[c]cc(Cc2ccccc2)cn1 + [H],478
hydroxymethyl,N#Cc1ccc(CO)cn1,N#Cc1[c]cc(CO)cn1 + [H],478
phenyl,N#Cc1ccc(-c2ccccc2)cn1,N#Cc1[c]cc(-c2ccccc2)cn1 + [H],478
acetamido,CC(=O)Nc1ccc(C#N)nc1,CC(=O)Nc1c[c]c(C#N)nc1 + [H],479
acetoxy,CC(=O)Oc1ccc(C#N)nc1,CC(=O)Oc1c[c]c(C#N)nc1 + [H],479
bromo,N#Cc1ccc(Br)cn1,N#Cc1[c]cc(Br)cn1 + [H],479
fluoro,N#Cc1ccc(F)cn1,N#Cc1[c]cc(F)cn1 + [H],479
mercapto,N#Cc1ccc(S)cn1,N#Cc1[c]cc(S)cn1 + [H],479
H,2-cyanopyridine (N#Cc1ccccn1),N#Cc1[c]cccn1 + [H],479
acetyl,CC(=O)c1ccc(C#N)nc1,CC(=O)c1c[c]c(C#N)nc1 + [H],480
carbamoyl,N#Cc1ccc(C(N)=O)cn1,N#Cc1[c]cc(C(N)=O)cn1 + [H],481
carboxy,N#Cc1ccc(C(=O)O)cn1,N#Cc1[c]cc(C(=O)O)cn1 + [H],481
methylsulfonyl,CS(=O)(=O)c1ccc(C#N)nc1,CS(=O)(=O)c1c[c]c(C#N)nc1 + [H],482
trifluoromethyl,N#Cc1ccc(C(F)(F)F)cn1,N#Cc1[c]cc(C(F)(F)F)cn1 + [H],482
cyano,N#Cc1ccc(C#N)nc1,N#Cc1c[c]c(C#N)nc1 + [H],482

substituent,molecule,product,bond dissociation enthalpy (kJ/mol)
bromo,CC(CBr)C(F)(F)F,C[C](CBr)C(F)(F)F + [H],405
methylsulfonyl,CC(CS(C)(=O)=O)C(F)(F)F,C[C](CS(C)(=O)=O)C(F)(F)F + [H],405
methylthio,CSCC(C)C(F)(F)F,CSC[C](C)C(F)(F)F + [H],408
benzyl,CC(CCc1ccccc1)C(F)(F)F,C[C](CCc1ccccc1)C(F)(F)F + [H],411
isopropyl,CC(C)CC(C)C(F)(F)F,C[C](CC(C)C)C(F)(F)F + [H],412
dimethylamino,CC(CN(C)C)C(F)(F)F,C[C](CN(C)C)C(F)(F)F + [H],413
chloro,CC(CCl)C(F)(F)F,C[C](CCl)C(F)(F)F + [H],413
ethyl,CCCC(C)C(F)(F)F,CCC[C](C)C(F)(F)F + [H],413
methyl,CCC(C)C(F)(F)F,CC[C](C)C(F)(F)F + [H],414
cyclopropyl,CC(CC1CC1)C(F)(F)F,C[C](CC1CC1)C(F)(F)F + [H],415
phenyl,CC(Cc1ccccc1)C(F)(F)F,C[C](Cc1ccccc1)C(F)(F)F + [H],417
nitro,CC(C[N+](=O)[O-])C(F)(F)F,C[C](C[N+](=O)[O-])C(F)(F)F + [H],418
hydroxy,CC(CO)C(F)(F)F,C[C](CO)C(F)(F)F + [H],418
acetamido,CC(=O)NCC(C)C(F)(F)F,C[C](CNC(C)=O)C(F)(F)F + [H],418
acetyl,CC(=O)CC(C)C(F)(F)F,C[C](CC(C)=O)C(F)(F)F + [H],418
methoxy,COCC(C)C(F)(F)F,COC[C](C)C(F)(F)F + [H],419
ethynyl,C#CCC(C)C(F)(F)F,C#CC[C](C)C(F)(F)F + [H],420
fluoro,CC(CF)C(F)(F)F,C[C](CF)C(F)(F)F + [H],420
cyano,CC(CC#N)C(F)(F)F,C[C](CC#N)C(F)(F)F + [H],421
carboxy,CC(CC(=O)O)C(F)(F)F,C[C](CC(=O)O)C(F)(F)F + [H],422

substituent,molecule,product,bond dissociation enthalpy (kJ/mol)
tert-butyl,3-tert-butylpyridine (CC(C)(C)c1cccnc1),CC(C)(C)c1[c]ccnc1 + [H],463
dimethylamino,3-dimethylaminopyridine (CN(C)c1cccnc1),CN(C)c1[c]ccnc1 + [H],463
carbamoyl,3-carbamoylpyridine (NC(=O)c1cccnc1),NC(=O)c1[c]ccnc1 + [H],464
isopropyl,3-isopropylpyridine (CC(C)c1cccnc1),CC(C)c1[c]ccnc1 + [H],466
cyclopropyl,3-cyclopropylpyridine (c1cncc(C2CC2)c1),[c]1ccncc1C1CC1 + [H],466
vinyl,3-vinylpyridine (C=Cc1cccnc1),C=Cc1[c]ccnc1 + [H],467
methyl,3-methylpyridine (Cc1cccnc1),Cc1[c]ccnc1 + [H],467
acetyl,3-acetylpyridine (CC(=O)c1cccnc1),CC(=O)c1[c]ccnc1 + [H],468
H,pyridine (c1ccncc1),[c]1ccncc1 + [H],468
phenyl,3-phenylpyridine (c1ccc(-c2cccnc2)cc1),[c]1ccncc1-c1ccccc1 + [H],469
methoxy,3-methoxypyridine (COc1cccnc1),COc1[c]ccnc1 + [H],469
benzyl,3-benzylpyridine (c1ccc(Cc2cccnc2)cc1),[c]1ccncc1Cc1ccccc1 + [H],470
acetoxy,3-acetoxypyridine (CC(=O)Oc1cccnc1),CC(=O)Oc1[c]ccnc1 + [H],472
hydroxy,3-hydroxypyridine (Oc1cccnc1),Oc1[c]ccnc1 + [H],473
methoxycarbonyl,3-methoxycarbonylpyridine (COC(=O)c1cccnc1),COC(=O)c1[c]ccnc1 + [H],474
bromo,3-bromopyridine (Brc1cccnc1),Brc1[c]ccnc1 + [H],475
carboxy,3-carboxypyridine (O=C(O)c1cccnc1),O=C(O)c1[c]ccnc1 + [H],475
chloro,3-chloropyridine (Clc1cccnc1),Clc1[c]ccnc1 + [H],476
fluoro,3-fluoropyridine (Fc1cccnc1),Fc1[c]ccnc1 + [H],480
nitro,3-nitropyridine (O=[N+]([O-])c1cccnc1),O=[N+]([O-])c1[c]ccnc1 + [H],482